A distorted molecule: calculated forces (kcal/mol/Å, ±0.2) and positions (Å); atoms in the order of the SMILES, hydrogens last

## C[C@@H](CCCO)OC(=O)CB(O)O

Energy above the relaxed shape: 106.4 kcal/mol

Forces:
C1 -55.5 -25.1 -55.3
C2 -7.9 80.7 -130.7
C3 -39.7 67.1 158.2
C4 100.1 -9.4 -141.6
C5 -109.8 -49.1 -89.8
O6 136.3 55.4 -25.8
O7 -17.0 2.5 62.8
C8 90.4 21.8 -101.7
O9 -17.5 -42.2 1.4
C10 13.4 114.4 130.5
B11 98.3 -77.5 -57.7
O12 -26.8 85.1 39.9
O13 -61.0 -1.2 28.2
H14 30.7 -2.7 -17.8
H15 -1.5 24.1 -8.3
H16 -4.6 23.1 56.6
H17 27.0 -121.1 59.5
H18 17.4 -62.6 -72.0
H19 13.5 -33.9 10.2
H20 -28.6 77.9 78.1
H21 -41.9 -29.3 30.9
H22 -10.5 8.8 42.7
H23 53.4 -0.4 35.0
H24 -93.1 -30.7 30.2
H25 -12.7 -49.0 -9.9
H26 -54.0 -4.6 -45.5
H27 -13.3 -0.2 10.3
H28 14.9 -21.9 -18.3

Positions:
C1 -1.090 -0.295 -2.095
C2 0.032 -0.284 -1.101
C3 1.316 0.181 -1.923
C4 2.415 0.191 -0.793
C5 2.826 -1.084 -0.126
O6 2.800 -2.218 -1.148
O7 -0.328 0.604 -0.127
C8 -1.194 0.109 0.933
O9 -1.603 -0.996 0.929
C10 -1.290 1.135 1.858
B11 -2.770 1.154 2.621
O12 -3.147 2.157 3.300
O13 -3.357 -0.030 2.592
H14 -2.084 -0.552 -1.591
H15 -1.251 0.683 -2.481
H16 -0.934 -0.951 -3.084
H17 -0.054 -1.230 -0.891
H18 1.580 -0.472 -2.618
H19 1.085 1.233 -2.302
H20 2.282 0.894 -0.120
H21 3.394 0.667 -1.379
H22 1.942 -1.502 0.300
H23 3.645 -1.054 0.473
H24 3.788 -2.012 -1.610
H25 -0.985 2.220 1.581
H26 -0.416 0.996 2.730
H27 -4.013 2.051 3.668
H28 -2.883 -0.700 2.139